**Molecules in contact (computed, gas phase, best geometry found, against the relaxed molecules far apart, ±0.4 kJ/mol)**

pair: energy gained on contact (kJ/mol)
C=CC[SiH2]C with N: 9.8
ClCCBr with C#N: 13.8
CBSC with CBr: 14.2
CSCCBr with CCl: 16.9
C#C[C@@H]1CCO1 with c1ccsc1: 18.0
N#C/C=C/Br with C1CO1: 23.7
OC[C@@H]1CCO1 with COC=O: 24.6
OC=O with CC#N: 31.3
[SH-] with C1CO1: 33.9
C/C=C/C=C/O with COC: 34.5
C[C@@H](O)CCO with N: 35.7
C[NH3+] with COC: 90.0